## Conformers (computed, isolated molecules, atoms numbered as in the SMILES, hydrogens last, from a machine-learned potential, ±0.4 kJ/mol)

### NN[C@@H]1CC[C@H](NC(=O)[C@H]2CC[C@H]3CCC[C@@H]3C2)CC1

| conformer | shape | ΔE (kJ/mol) |
| --- | --- | --- |
| 1 | H21-N1-N2-C3 -87°; N1-N2-C3-C4 -166°; C5-C6-N7-C8 72°; C6-N7-C8-O9 4°; N7-C8-C10-C11 95° | 0.0 |
| 2 | H21-N1-N2-C3 -84°; N1-N2-C3-C4 -61°; C5-C6-N7-C8 76°; C6-N7-C8-O9 5°; N7-C8-C10-C11 105° | 5.8 |
| 3 | H21-N1-N2-C3 86°; N1-N2-C3-C4 -166°; C5-C6-N7-C8 152°; C6-N7-C8-O9 -6°; N7-C8-C10-C11 176° | 8.0 |
| 4 | H21-N1-N2-C3 -85°; N1-N2-C3-C4 -174°; C5-C6-N7-C8 -69°; C6-N7-C8-O9 -6°; N7-C8-C10-C11 172° | 9.4 |
| 5 | H21-N1-N2-C3 90°; N1-N2-C3-C4 70°; C5-C6-N7-C8 80°; C6-N7-C8-O9 1°; N7-C8-C10-C11 144° | 11.1 |

### NN[C@@H]1CC[C@H](NC(=O)[C@H]2CC[C@@H]3CCC[C@H]3C2)CC1

| conformer | shape | ΔE (kJ/mol) |
| --- | --- | --- |
| 1 | H21-N1-N2-C3 157°; N1-N2-C3-C4 -70°; C5-C6-N7-C8 156°; C6-N7-C8-O9 -2°; N7-C8-C10-C11 114°; N2 on C3 axial; N7 on C6 equatorial; C8 on C10 equatorial; C14 on C13 equatorial; C16 on C17 equatorial | 0.0 |
| 2 | H21-N1-N2-C3 -32°; N1-N2-C3-C4 -174°; C5-C6-N7-C8 158°; C6-N7-C8-O9 -1°; N7-C8-C10-C11 118°; N2 on C3 axial; N7 on C6 equatorial; C8 on C10 equatorial; C14 on C13 equatorial; C16 on C17 equatorial | 5.4 |
| 3 | H21-N1-N2-C3 152°; N1-N2-C3-C4 -180°; C5-C6-N7-C8 -65°; C6-N7-C8-O9 1°; N7-C8-C10-C11 115°; N2 on C3 axial; N7 on C6 equatorial; C8 on C10 equatorial; C14 on C13 equatorial; C16 on C17 equatorial | 7.3 |
| 4 | H21-N1-N2-C3 -28°; N1-N2-C3-C4 -71°; C5-C6-N7-C8 -60°; C6-N7-C8-O9 -2°; N7-C8-C10-C11 -72°; N2 on C3 axial; N7 on C6 equatorial; C8 on C10 equatorial; C14 on C13 equatorial; C16 on C17 equatorial | 16.2 |

### NN[C@@H]1CC[C@@H](NC(=O)[C@H]2CC[C@H]3CCC[C@H]3C2)CC1

| conformer | shape | ΔE (kJ/mol) |
| --- | --- | --- |
| 1 | H21-N1-N2-C3 -88°; N1-N2-C3-C4 -71°; C5-C6-N7-C8 -157°; C6-N7-C8-O9 2°; N7-C8-C10-C11 128°; N2 on C3 equatorial; N7 on C6 equatorial; C8 on C10 equatorial; C14 on C13 axial; C16 on C17 equatorial | 0.0 |
| 2 | H21-N1-N2-C3 -156°; N1-N2-C3-C4 -170°; C5-C6-N7-C8 -154°; C6-N7-C8-O9 2°; N7-C8-C10-C11 120°; N2 on C3 axial; N7 on C6 axial; C8 on C10 equatorial; C14 on C13 axial; C16 on C17 equatorial | 6.6 |
| 3 | H21-N1-N2-C3 -86°; N1-N2-C3-C4 -71°; C5-C6-N7-C8 64°; C6-N7-C8-O9 0°; N7-C8-C10-C11 -111°; N2 on C3 equatorial; N7 on C6 equatorial; C8 on C10 equatorial; C14 on C13 axial; C16 on C17 equatorial | 11.1 |
| 4 | H21-N1-N2-C3 -154°; N1-N2-C3-C4 -59°; C5-C6-N7-C8 -72°; C6-N7-C8-O9 -2°; N7-C8-C10-C11 -84°; N2 on C3 axial; N7 on C6 axial; C8 on C10 equatorial; C14 on C13 axial; C16 on C17 equatorial | 14.7 |
| 5 | H21-N1-N2-C3 -29°; N1-N2-C3-C4 -72°; C5-C6-N7-C8 -78°; C6-N7-C8-O9 -5°; N7-C8-C10-C11 -102° | 14.8 |

### NN[C@H]1CC[C@H](OC(=O)c2cnc3ccccc3c2)c2nocc21

| conformer | shape | ΔE (kJ/mol) |
| --- | --- | --- |
| 1 | H25-N1-N2-C3 152°; N1-N2-C3-C4 60°; C5-C6-O7-C8 85°; C6-O7-C8-O9 -1°; O7-C8-C10-C11 -2° | 0.0 |
| 2 | H25-N1-N2-C3 -33°; N1-N2-C3-C4 60°; C5-C6-O7-C8 84°; C6-O7-C8-O9 -2°; O7-C8-C10-C11 -3° | 2.1 |
| 3 | H25-N1-N2-C3 -30°; N1-N2-C3-C4 -74°; C5-C6-O7-C8 147°; C6-O7-C8-O9 -4°; O7-C8-C10-C11 0° | 4.3 |
| 4 | H25-N1-N2-C3 151°; N1-N2-C3-C4 60°; C5-C6-O7-C8 -71°; C6-O7-C8-O9 3°; O7-C8-C10-C11 2° | 5.8 |

### NN[C@H]1CC[C@H](OC(=O)c2cnn[nH]2)C1

| conformer | shape | ΔE (kJ/mol) |
| --- | --- | --- |
| 1 | H16-N1-N2-C3 -83°; N1-N2-C3-C4 178°; C5-C6-O7-C8 168°; C6-O7-C8-O9 -1°; O7-C8-C10-C11 1° | 0.0 |
| 2 | H16-N1-N2-C3 -87°; N1-N2-C3-C4 175°; C5-C6-O7-C8 78°; C6-O7-C8-O9 0°; O7-C8-C10-C11 0° | 4.3 |
| 3 | H16-N1-N2-C3 -83°; N1-N2-C3-C4 178°; C5-C6-O7-C8 169°; C6-O7-C8-O9 0°; O7-C8-C10-C11 -178° | 4.5 |
| 4 | H16-N1-N2-C3 29°; N1-N2-C3-C4 74°; C5-C6-O7-C8 76°; C6-O7-C8-O9 0°; O7-C8-C10-C11 178° | 4.6 |
| 5 | H16-N1-N2-C3 -154°; N1-N2-C3-C4 179°; C5-C6-O7-C8 164°; C6-O7-C8-O9 -1°; O7-C8-C10-C11 -2° | 7.2 |

### NN[C@H]1CC[C@@H](OC(=O)c2cnn[nH]2)C1

| conformer | shape | ΔE (kJ/mol) |
| --- | --- | --- |
| 1 | H16-N1-N2-C3 88°; N1-N2-C3-C4 167°; C5-C6-O7-C8 -172°; C6-O7-C8-O9 3°; O7-C8-C10-C11 4° | 0.0 |
| 2 | H16-N1-N2-C3 159°; N1-N2-C3-C4 172°; C5-C6-O7-C8 -170°; C6-O7-C8-O9 5°; O7-C8-C10-C11 5° | 0.7 |
| 3 | H16-N1-N2-C3 157°; N1-N2-C3-C4 178°; C5-C6-O7-C8 -169°; C6-O7-C8-O9 1°; O7-C8-C10-C11 0° | 1.0 |
| 4 | H16-N1-N2-C3 30°; N1-N2-C3-C4 77°; C5-C6-O7-C8 -78°; C6-O7-C8-O9 -6°; O7-C8-C10-C11 170° | 2.6 |
| 5 | H16-N1-N2-C3 -31°; N1-N2-C3-C4 172°; C5-C6-O7-C8 -76°; C6-O7-C8-O9 1°; O7-C8-C10-C11 -1° | 3.6 |